Calculated bonds broken and formed (gas phase, 298.15 K, bond dissociation enthalpies in kJ/mol, from a machine-learned potential, ±3 kJ/mol)

NC1CN(c2ccccc2)CCO1 + CCl (chloromethane) → CN1CCOC(N)C1 + Clc1ccccc1 (chlorobenzene); broken N-C in NC1CN(c2ccccc2)CCO1 399.5, C-Cl in CCl (chloromethane) 349.7; formed N-C in CN1CCOC(N)C1 337.0, C-Cl in Clc1ccccc1 (chlorobenzene) 405.4; ΔH 749.2 - 742.4 = 6.8 kJ/mol

C=CCC(=O)c1cccc(C(F)(F)F)c1 + Cl (hydrogen chloride) → FC(F)(F)c1cccc(Cl)c1 + C=CCC=O; broken C-C in C=CCC(=O)c1cccc(C(F)(F)F)c1 408.3, Cl-H in Cl (hydrogen chloride) 431.1; formed C-Cl in FC(F)(F)c1cccc(Cl)c1 404.0, C-H in C=CCC=O 371.7; ΔH 839.4 - 775.7 = 63.7 kJ/mol